**Bond strengths (calculated, isolated molecules, 298.15 K, ±2 kJ/mol)**

**O=C1NC(=O)C(C2CCC2)C1CCO**

{"bond": "C-C", "radicals_formed": "O=C1[CH]C(CCO)C(=O)N1 + [CH]1CCC1", "bond_dissociation_enthalpy_kj_per_mol": 359}
{"bond": "C-C", "radicals_formed": "O=C1[CH]C(C2CCC2)C(=O)N1 + [CH2]CO", "bond_dissociation_enthalpy_kj_per_mol": 361}
{"bond": "C-C", "radicals_formed": "[CH2]C1C(=O)NC(=O)C1C1CCC1 + [CH2]O", "bond_dissociation_enthalpy_kj_per_mol": 371}
{"bond": "C-H", "radicals_formed": "O=C1NC(=O)C(CCO)[C]1C1CCC1 + hydrogen atom ([H])", "bond_dissociation_enthalpy_kj_per_mol": 376}
{"bond": "C-H", "radicals_formed": "O=C1NC(=O)C(C2CCC2)[C]1CCO + hydrogen atom ([H])", "bond_dissociation_enthalpy_kj_per_mol": 376}
{"bond": "C-H", "radicals_formed": "O=C1NC(=O)C(C2CCC2)C1C[CH]O + hydrogen atom ([H])", "bond_dissociation_enthalpy_kj_per_mol": 388}
{"bond": "C-O", "radicals_formed": "[CH2]CC1C(=O)NC(=O)C1C1CCC1 + hydroxyl radical ([OH])", "bond_dissociation_enthalpy_kj_per_mol": 399}
{"bond": "C-H", "radicals_formed": "O=C1NC(=O)C([C]2CCC2)C1CCO + hydrogen atom ([H])", "bond_dissociation_enthalpy_kj_per_mol": 410}
{"bond": "C-H", "radicals_formed": "O=C1NC(=O)C(C2CCC2)C1[CH]CO + hydrogen atom ([H])", "bond_dissociation_enthalpy_kj_per_mol": 411}
{"bond": "C-H", "radicals_formed": "O=C1NC(=O)C(C2C[CH]C2)C1CCO + hydrogen atom ([H])", "bond_dissociation_enthalpy_kj_per_mol": 418}
{"bond": "C-H", "radicals_formed": "O=C1NC(=O)C(C2[CH]CC2)C1CCO + hydrogen atom ([H])", "bond_dissociation_enthalpy_kj_per_mol": 419}
{"bond": "O-H", "radicals_formed": "[O]CCC1C(=O)NC(=O)C1C1CCC1 + hydrogen atom ([H])", "bond_dissociation_enthalpy_kj_per_mol": 443}
{"bond": "N-H", "radicals_formed": "O=C1[N]C(=O)C(C2CCC2)C1CCO + hydrogen atom ([H])", "bond_dissociation_enthalpy_kj_per_mol": 509}

**C1=C(Cc2ccccc2)C1**

{"bond": "C-H", "radicals_formed": "[CH](C1=CC1)c1ccccc1 + hydrogen atom ([H])", "bond_dissociation_enthalpy_kj_per_mol": 320}
{"bond": "C-C", "radicals_formed": "[CH2]C1=CC1 + phenyl radical ([c]1ccccc1)", "bond_dissociation_enthalpy_kj_per_mol": 363}
{"bond": "C-C", "radicals_formed": "[C]1=CC1 + benzyl radical ([CH2]c1ccccc1)", "bond_dissociation_enthalpy_kj_per_mol": 373}
{"bond": "C-H", "radicals_formed": "[CH]1C=C1Cc1ccccc1 + hydrogen atom ([H])", "bond_dissociation_enthalpy_kj_per_mol": 415}
{"bond": "C-H", "radicals_formed": "[C]1=C(Cc2ccccc2)C1 + hydrogen atom ([H])", "bond_dissociation_enthalpy_kj_per_mol": 454}
{"bond": "C-H", "radicals_formed": "[c]1cccc(CC2=CC2)c1 + hydrogen atom ([H])", "bond_dissociation_enthalpy_kj_per_mol": 471}
{"bond": "C-H", "radicals_formed": "[c]1ccccc1CC1=CC1 + hydrogen atom ([H])", "bond_dissociation_enthalpy_kj_per_mol": 472}
{"bond": "C-H", "radicals_formed": "[c]1ccc(CC2=CC2)cc1 + hydrogen atom ([H])", "bond_dissociation_enthalpy_kj_per_mol": 472}

**CC(=O)Oc1cc(C(F)(F)F)n[nH]1**

{"bond": "C-O", "radicals_formed": "acetyl radical (C[C]=O) + [O]c1cc(C(F)(F)F)n[nH]1", "bond_dissociation_enthalpy_kj_per_mol": 286}
{"bond": "C-C", "radicals_formed": "methyl radical ([CH3]) + O=[C]Oc1cc(C(F)(F)F)n[nH]1", "bond_dissociation_enthalpy_kj_per_mol": 409}
{"bond": "C-H", "radicals_formed": "[CH2]C(=O)Oc1cc(C(F)(F)F)n[nH]1 + hydrogen atom ([H])", "bond_dissociation_enthalpy_kj_per_mol": 411}
{"bond": "N-H", "radicals_formed": "CC(=O)OC1=CC(C(F)(F)F)=N[N]1 + hydrogen atom ([H])", "bond_dissociation_enthalpy_kj_per_mol": 436}
{"bond": "C-O", "radicals_formed": "CC([O])=O + FC(F)(F)c1c[c][nH]n1", "bond_dissociation_enthalpy_kj_per_mol": 444}
{"bond": "C-C", "radicals_formed": "CC(=O)Oc1c[c]n[nH]1 + F[C](F)F", "bond_dissociation_enthalpy_kj_per_mol": 475}
{"bond": "C-F", "radicals_formed": "CC(=O)Oc1cc([C](F)F)n[nH]1 + fluorine atom ([F])", "bond_dissociation_enthalpy_kj_per_mol": 507}
{"bond": "C-H", "radicals_formed": "CC(=O)Oc1[c]c(C(F)(F)F)n[nH]1 + hydrogen atom ([H])", "bond_dissociation_enthalpy_kj_per_mol": 514}

**C1Nc2n[nH]nc2CS1**

{"bond": "C-H", "radicals_formed": "[CH]1SCNc2n[nH]nc21 + hydrogen atom ([H])", "bond_dissociation_enthalpy_kj_per_mol": 351}
{"bond": "C-H", "radicals_formed": "[CH]1Nc2n[nH]nc2CS1 + hydrogen atom ([H])", "bond_dissociation_enthalpy_kj_per_mol": 365}
{"bond": "N-H", "radicals_formed": "C1[N]c2n[nH]nc2CS1 + hydrogen atom ([H])", "bond_dissociation_enthalpy_kj_per_mol": 366}
{"bond": "N-H", "radicals_formed": "C1NC2=N[N]N=C2CS1 + hydrogen atom ([H])", "bond_dissociation_enthalpy_kj_per_mol": 386}

**O=C(CS)NCCc1ccccc1**

{"bond": "C-S", "radicals_formed": "[CH2]C(=O)NCCc1ccccc1 + sulfanyl radical ([SH])", "bond_dissociation_enthalpy_kj_per_mol": 303}
{"bond": "C-C", "radicals_formed": "[CH2]NC(=O)CS + benzyl radical ([CH2]c1ccccc1)", "bond_dissociation_enthalpy_kj_per_mol": 306}
{"bond": "C-C", "radicals_formed": "O=[C]NCCc1ccccc1 + [CH2]S", "bond_dissociation_enthalpy_kj_per_mol": 347}
{"bond": "S-H", "radicals_formed": "O=C(C[S])NCCc1ccccc1 + hydrogen atom ([H])", "bond_dissociation_enthalpy_kj_per_mol": 367}
{"bond": "C-H", "radicals_formed": "O=C(CS)NC[CH]c1ccccc1 + hydrogen atom ([H])", "bond_dissociation_enthalpy_kj_per_mol": 376}
{"bond": "C-H", "radicals_formed": "O=C([CH]S)NCCc1ccccc1 + hydrogen atom ([H])", "bond_dissociation_enthalpy_kj_per_mol": 381}
{"bond": "C-H", "radicals_formed": "O=C(CS)N[CH]Cc1ccccc1 + hydrogen atom ([H])", "bond_dissociation_enthalpy_kj_per_mol": 393}
{"bond": "C-N", "radicals_formed": "O=[C]CS + [NH]CCc1ccccc1", "bond_dissociation_enthalpy_kj_per_mol": 419}
{"bond": "C-N", "radicals_formed": "[NH]C(=O)CS + [CH2]Cc1ccccc1", "bond_dissociation_enthalpy_kj_per_mol": 420}
{"bond": "C-C", "radicals_formed": "[CH2]CNC(=O)CS + phenyl radical ([c]1ccccc1)", "bond_dissociation_enthalpy_kj_per_mol": 441}
{"bond": "N-H", "radicals_formed": "O=C(CS)[N]CCc1ccccc1 + hydrogen atom ([H])", "bond_dissociation_enthalpy_kj_per_mol": 457}
{"bond": "C-H", "radicals_formed": "O=C(CS)NCCc1c[c]ccc1 + hydrogen atom ([H])", "bond_dissociation_enthalpy_kj_per_mol": 471}
{"bond": "C-H", "radicals_formed": "O=C(CS)NCCc1[c]cccc1 + hydrogen atom ([H])", "bond_dissociation_enthalpy_kj_per_mol": 473}
{"bond": "C-H", "radicals_formed": "O=C(CS)NCCc1cc[c]cc1 + hydrogen atom ([H])", "bond_dissociation_enthalpy_kj_per_mol": 473}

**O=C(O)C1CC(c2ccccc2)CCC1=O**

{"bond": "C-C", "radicals_formed": "O=[C]O + O=C1[CH]CC(c2ccccc2)CC1", "bond_dissociation_enthalpy_kj_per_mol": 345}
{"bond": "C-H", "radicals_formed": "O=C(O)[C]1CC(c2ccccc2)CCC1=O + hydrogen atom ([H])", "bond_dissociation_enthalpy_kj_per_mol": 359}
{"bond": "C-H", "radicals_formed": "O=C(O)C1C[C](c2ccccc2)CCC1=O + hydrogen atom ([H])", "bond_dissociation_enthalpy_kj_per_mol": 367}
{"bond": "C-H", "radicals_formed": "O=C(O)C1CC(c2ccccc2)C[CH]C1=O + hydrogen atom ([H])", "bond_dissociation_enthalpy_kj_per_mol": 377}
{"bond": "C-H", "radicals_formed": "O=C(O)C1CC(c2ccccc2)[CH]CC1=O + hydrogen atom ([H])", "bond_dissociation_enthalpy_kj_per_mol": 415}
{"bond": "C-H", "radicals_formed": "O=C(O)C1[CH]C(c2ccccc2)CCC1=O + hydrogen atom ([H])", "bond_dissociation_enthalpy_kj_per_mol": 416}
{"bond": "C-C", "radicals_formed": "O=C(O)C1C[CH]CCC1=O + phenyl radical ([c]1ccccc1)", "bond_dissociation_enthalpy_kj_per_mol": 426}
{"bond": "C-O", "radicals_formed": "O=[C]C1CC(c2ccccc2)CCC1=O + hydroxyl radical ([OH])", "bond_dissociation_enthalpy_kj_per_mol": 456}
{"bond": "O-H", "radicals_formed": "[O]C(=O)C1CC(c2ccccc2)CCC1=O + hydrogen atom ([H])", "bond_dissociation_enthalpy_kj_per_mol": 462}
{"bond": "C-H", "radicals_formed": "O=C(O)C1CC(c2[c]cccc2)CCC1=O + hydrogen atom ([H])", "bond_dissociation_enthalpy_kj_per_mol": 468}
{"bond": "C-H", "radicals_formed": "O=C(O)C1CC(c2c[c]ccc2)CCC1=O + hydrogen atom ([H])", "bond_dissociation_enthalpy_kj_per_mol": 472}
{"bond": "C-H", "radicals_formed": "O=C(O)C1CC(c2cc[c]cc2)CCC1=O + hydrogen atom ([H])", "bond_dissociation_enthalpy_kj_per_mol": 473}